Acidities (calculated, gas phase, 298.15 K, from a machine-learned potential, ±1.8 kJ/mol)

CSSCC=O:

ion formed: atom, deprotonation enthalpy (kJ/mol)
CSS[CH-]C=O: C, 1432

CSSCCC#N:

CSSC[CH-]C#N: C, 1503

CSSCCN:

CSSCC[NH-]: N, 1625

CSSCOC(C)=O:

[CH2-]C(=O)OCSSC: C, 1514

CSSCS:

CSSC[S-]: S, 1429